# Conformers, calculated (gas phase, atoms numbered as in the SMILES, hydrogens last, machine-learned potential, ±0.004 eV)

## O=C(NC1CCCCC1)[C@H]1CCC[C@H]2OCOC[C@@H]21

| conformer | shape | energy above the lowest (eV) |
| --- | --- | --- |
| 1 | O1-C2-N3-C4 -1°; C2-N3-C4-C5 160°; O1-C2-C10-C11 -57°; N3 on C4 axial; C2 on C10 equatorial; O15 on C14 equatorial; C18 on C19 equatorial; C13 on C14 equatorial; C10 on C19 equatorial | 0.000 |
| 2 | O1-C2-N3-C4 1°; C2-N3-C4-C5 76°; O1-C2-C10-C11 -69°; N3 on C4 axial; C2 on C10 equatorial; O15 on C14 equatorial; C18 on C19 equatorial; C13 on C14 equatorial; C10 on C19 equatorial | 0.013 |
| 3 | O1-C2-N3-C4 -174°; C2-N3-C4-C5 84°; O1-C2-C10-C11 -90°; N3 on C4 axial; C2 on C10 equatorial; O15 on C14 equatorial; C18 on C19 equatorial; C13 on C14 equatorial; C10 on C19 equatorial | 0.138 |
| 4 | O1-C2-N3-C4 4°; C2-N3-C4-C5 -59°; O1-C2-C10-C11 -63°; N3 on C4 axial; C2 on C10 equatorial; O15 on C14 equatorial; C18 on C19 equatorial; C13 on C14 equatorial; C10 on C19 equatorial | 0.264 |
| 5 | O1-C2-N3-C4 5°; C2-N3-C4-C5 76°; O1-C2-C10-C11 132° | 0.275 |

## O=C(NC1CCCCC1)[C@H]1CCC[C@@H]2OCOC[C@H]21

| conformer | shape | energy above the lowest (eV) |
| --- | --- | --- |
| 1 | O1-C2-N3-C4 3°; C2-N3-C4-C5 77°; O1-C2-C10-C11 -70° | 0.000 |
| 2 | O1-C2-N3-C4 -2°; C2-N3-C4-C5 163°; O1-C2-C10-C11 -56° | 0.000 |
| 3 | O1-C2-N3-C4 -3°; C2-N3-C4-C5 157°; O1-C2-C10-C11 -62° | 0.021 |
| 4 | O1-C2-N3-C4 6°; C2-N3-C4-C5 79°; O1-C2-C10-C11 -77° | 0.033 |
| 5 | O1-C2-N3-C4 -170°; C2-N3-C4-C5 81°; O1-C2-C10-C11 -94° | 0.155 |

## O=C(NC1CCCCC1)[C@H]1CCC[C@@H]2OCOC[C@@H]21

| conformer | shape | energy above the lowest (eV) |
| --- | --- | --- |
| 1 | O1-C2-N3-C4 -9°; C2-N3-C4-C5 159°; O1-C2-C10-C11 -16°; N3 on C4 equatorial; C2 on C10 axial; O15 on C14 equatorial; C18 on C19 axial; C13 on C14 axial; C10 on C19 equatorial | 0.000 |
| 2 | O1-C2-N3-C4 0°; C2-N3-C4-C5 75°; O1-C2-C10-C11 -64° | 0.008 |
| 3 | O1-C2-N3-C4 0°; C2-N3-C4-C5 -64°; O1-C2-C10-C11 -108°; N3 on C4 equatorial; C2 on C10 axial; O15 on C14 equatorial; C18 on C19 axial; C13 on C14 axial; C10 on C19 equatorial | 0.065 |
| 4 | O1-C2-N3-C4 169°; C2-N3-C4-C5 151°; O1-C2-C10-C11 -21°; N3 on C4 equatorial; C2 on C10 axial; O15 on C14 equatorial; C18 on C19 axial; C13 on C14 axial; C10 on C19 equatorial | 0.091 |
| 5 | O1-C2-N3-C4 -168°; C2-N3-C4-C5 76°; O1-C2-C10-C11 -84° | 0.094 |

## Cc1ccc(NC(=O)Nc2ccco2)cc1

| conformer | shape | energy above the lowest (eV) |
| --- | --- | --- |
| 1 | C4-C5-N6-C7 178°; C5-N6-C7-O8 0°; N6-C7-N9-C10 17°; C7-N9-C10-C11 -90° | 0.000 |
| 2 | C4-C5-N6-C7 -122°; C5-N6-C7-O8 176°; N6-C7-N9-C10 -180°; C7-N9-C10-C11 3° | 0.042 |
| 3 | C4-C5-N6-C7 0°; C5-N6-C7-O8 0°; N6-C7-N9-C10 -1°; C7-N9-C10-C11 -180° | 0.061 |
| 4 | C4-C5-N6-C7 179°; C5-N6-C7-O8 1°; N6-C7-N9-C10 -180°; C7-N9-C10-C11 -1° | 0.074 |
| 5 | C4-C5-N6-C7 -28°; C5-N6-C7-O8 153°; N6-C7-N9-C10 -28°; C7-N9-C10-C11 -38° | 0.144 |

## F[C@H](Br)Cc1ccc(Cl)cc1

| conformer | shape | energy above the lowest (eV) |
| --- | --- | --- |
| 1 | F1-C2-C4-C5 -64°; C2-C4-C5-C6 -96° | 0.000 |
| 2 | F1-C2-C4-C5 -171°; C2-C4-C5-C6 80° | 0.001 |

## C1CCN[C@H]2C[C@H]3CCCCNC[C@H]3[C@@H]2CC1

| conformer | shape | energy above the lowest (eV) |
| --- | --- | --- |
| 1 | differs in other angles | 0.000 |
| 2 | differs in other angles | 0.017 |
| 3 | differs in other angles | 0.040 |
| 4 | differs in other angles | 0.049 |
| 5 | differs in other angles | 0.125 |